**Torsional profiles (computed, isolated molecules, the rest relaxed at each angle, atoms numbered as in the SMILES, hydrogens last, ±0.1 kcal/mol)**

c1ccc([C@@H]2CO2)nc1:

C3-C4-C5-C6 angle (degrees): relative energy (kcal/mol)
- -150: 1.6
- -120: 3.2
- -90: 5.1
- -60: 4.9
- -30: 3.8
- 0: 2.6
- 30: 0.7
- 60: 0.0
- 90: 1.2
- 120: 2.8
- 150: 2.8
- 180: 1.7

[C-]#[N+]C[N+](=O)[O-]:

N2-C3-N4-O5 angle (degrees): relative energy (kcal/mol)
- -150: 0.5
- -120: 1.3
- -90: 1.6
- -60: 1.3
- -30: 0.4
- 0: 0.0
- 30: 0.4
- 60: 1.3
- 90: 1.6
- 120: 1.3
- 150: 0.5
- 180: 0.0

CC(C)C[C@@H](F)[SiH3]:

C1-C2-C4-C5 angle (degrees): relative energy (kcal/mol)
- -150: 3.2
- -120: 4.7
- -90: 2.0
- -60: 1.6
- -30: 3.3
- 0: 4.8
- 30: 1.7
- 60: 0.0
- 90: 1.0
- 120: 2.6
- 150: 1.4
- 180: 1.0